Isomers, calculated (gas phase, 298.15 K, ±0.2 kcal/mol)

**C6H11ClO2**

isomer: enthalpy above the lowest of these (kcal/mol)
COCC/C(O)=C\CCl: 1.6
COCC/C(O)=C/CCl: 0.0

**C6H10O4S**

C[S@](=O)C/C(O)=C\CC(=O)O: 2.6
C[S@](=O)C/C(O)=C/CC(=O)O: 0.0

**C9H15NO2**

C1CO[C@H]2NCO[C@@H]3CC[C@]32C1: 37.1
C1CO[C@H]2NCO[C@H]3CC[C@@]32C1: 12.4
C1CO[C@H]2NCO[C@H]3CC[C@]32C1: 3.4
C1CO[C@H]2NCO[C@@H]3CC[C@@]32C1: 0.0